# Calculated electron affinities of radicals (gas phase, 298.15 K, machine-learned potential, ±0.6 kcal/mol)

{"radical": "COC(=O)[CH]Nc1cccc(C(C)C)c1", "anion": "COC(=O)[CH-]Nc1cccc(C(C)C)c1", "electron_affinity_kcal_per_mol": 30.7}
{"radical": "COC(=O)[CH]Nc1cccc(C(=O)OC)c1", "anion": "COC(=O)[CH-]Nc1cccc(C(=O)OC)c1", "electron_affinity_kcal_per_mol": 34.6}
{"radical": "COC(=O)[CH]Nc1cccc(C(N)=O)c1", "anion": "COC(=O)[CH-]Nc1cccc(C(N)=O)c1", "electron_affinity_kcal_per_mol": 35.2}
{"radical": "COC(=O)[CH]Nc1cccc(C(=O)O)c1", "anion": "COC(=O)[CH-]Nc1cccc(C(=O)O)c1", "electron_affinity_kcal_per_mol": 35.6}
{"radical": "COC(=O)C[N]c1cccc(C(C)C)c1", "anion": "COC(=O)C[N-]c1cccc(C(C)C)c1", "electron_affinity_kcal_per_mol": 44.8}
{"radical": "COC(=O)C[N]c1cccc(C(=O)OC)c1", "anion": "COC(=O)C[N-]c1cccc(C(=O)OC)c1", "electron_affinity_kcal_per_mol": 49.8}
{"radical": "COC(=O)C[N]c1cccc(C(=O)O)c1", "anion": "COC(=O)C[N-]c1cccc(C(=O)O)c1", "electron_affinity_kcal_per_mol": 50.8}
{"radical": "COC(=O)C[N]c1cccc(C(N)=O)c1", "anion": "COC(=O)C[N-]c1cccc(C(N)=O)c1", "electron_affinity_kcal_per_mol": 51.3}
{"radical": "COC(=O)CNc1cccc(C([NH])=O)c1", "anion": "COC(=O)CNc1cccc(C([NH-])=O)c1", "electron_affinity_kcal_per_mol": 69.3}
{"radical": "COC(=O)CNc1cccc(C([O])=O)c1", "anion": "COC(=O)CNc1cccc(C(=O)[O-])c1", "electron_affinity_kcal_per_mol": 82.1}